Calculated bonds broken and formed (gas phase, 298.15 K, bond dissociation enthalpies in kJ/mol, from a machine-learned potential, ±1.9 kJ/mol)

CNC(=O)CSC + [H][H] (hydrogen) -> CNC=O + CSC (dimethyl sulfide): ΔH -9 kJ/mol
  broken: C-C in CNC(=O)CSC 341, H-H in [H][H] (hydrogen) 435
  formed: C-H in CNC=O 394, C-H in CSC (dimethyl sulfide) 391

COc1csc(C=O)n1 + BrBr (bromine) -> COc1csc(Br)n1 + O=CBr: ΔH -8 kJ/mol
  broken: C-C in COc1csc(C=O)n1 413, Br-Br in BrBr (bromine) 192
  formed: C-Br in COc1csc(Br)n1 330, C-Br in O=CBr 283

COOC[N+](=O)[O-] + C (methane) -> COOC + C[N+](=O)[O-] (nitromethane): ΔH 26 kJ/mol
  broken: O-C in COOC[N+](=O)[O-] 290, C-H in C (methane) 438
  formed: O-C in COOC 279, C-H in C[N+](=O)[O-] (nitromethane) 423

Fc1nc(S)cs1 + Cl (hydrogen chloride) -> Fc1nc(Cl)cs1 + S (hydrogen sulfide): ΔH 21 kJ/mol
  broken: C-S in Fc1nc(S)cs1 375, Cl-H in Cl (hydrogen chloride) 431
  formed: C-Cl in Fc1nc(Cl)cs1 405, S-H in S (hydrogen sulfide) 380